**Conformers, calculated (gas phase, atoms numbered as in the SMILES, hydrogens last, ±0.1 kcal/mol)**

**NC/C=C\C(=O)OCC(F)(F)F**

conformer: shape | ΔE (kcal/mol)
- 1: H13-N1-C2-C3 172°; N1-C2-C3-C4 161°; C3-C4-C5-O6 7°; C4-C5-O7-C8 -179°; C5-O7-C8-C9 180° | 0.00
- 2: H13-N1-C2-C3 -65°; N1-C2-C3-C4 79°; C3-C4-C5-O6 -14°; C4-C5-O7-C8 180°; C5-O7-C8-C9 179° | 0.12
- 3: H13-N1-C2-C3 169°; N1-C2-C3-C4 160°; C3-C4-C5-O6 9°; C4-C5-O7-C8 179°; C5-O7-C8-C9 -105° | 0.13
- 4: H13-N1-C2-C3 -65°; N1-C2-C3-C4 78°; C3-C4-C5-O6 -10°; C4-C5-O7-C8 177°; C5-O7-C8-C9 -102° | 0.26
- 5: H13-N1-C2-C3 73°; N1-C2-C3-C4 -155°; C3-C4-C5-O6 -9°; C4-C5-O7-C8 179°; C5-O7-C8-C9 -109° | 0.28

**NC/C=C/C(=O)OC[C@H]1CO1**

- 1: H12-N1-C2-C3 -173°; N1-C2-C3-C4 4°; C3-C4-C5-O6 0°; C4-C5-O7-C8 179°; C5-O7-C8-C9 -85° | 0.00
- 2: H12-N1-C2-C3 63°; N1-C2-C3-C4 117°; C3-C4-C5-O6 0°; C4-C5-O7-C8 -180°; C5-O7-C8-C9 -80° | 0.42
- 3: H12-N1-C2-C3 -63°; N1-C2-C3-C4 -118°; C3-C4-C5-O6 -1°; C4-C5-O7-C8 180°; C5-O7-C8-C9 -86° | 0.46
- 4: H12-N1-C2-C3 68°; N1-C2-C3-C4 -128°; C3-C4-C5-O6 0°; C4-C5-O7-C8 179°; C5-O7-C8-C9 -79° | 0.60
- 5: H12-N1-C2-C3 -69°; N1-C2-C3-C4 -6°; C3-C4-C5-O6 174°; C4-C5-O7-C8 179°; C5-O7-C8-C9 -80° | 0.61

**NC/C=C\C(=O)OCCC(=O)O**

- 1: H13-N1-C2-C3 -53°; N1-C2-C3-C4 -77°; C3-C4-C5-O6 12°; C4-C5-O7-C8 -179°; C5-O7-C8-C9 -81° | 0.00
- 2: H13-N1-C2-C3 71°; N1-C2-C3-C4 -166°; C3-C4-C5-O6 -6°; C4-C5-O7-C8 179°; C5-O7-C8-C9 82° | 0.12
- 3: H13-N1-C2-C3 -71°; N1-C2-C3-C4 169°; C3-C4-C5-O6 5°; C4-C5-O7-C8 -180°; C5-O7-C8-C9 82° | 0.14
- 4: H13-N1-C2-C3 71°; N1-C2-C3-C4 -157°; C3-C4-C5-O6 -10°; C4-C5-O7-C8 -179°; C5-O7-C8-C9 176° | 0.17
- 5: H13-N1-C2-C3 -58°; N1-C2-C3-C4 -126°; C3-C4-C5-O6 -8°; C4-C5-O7-C8 -179°; C5-O7-C8-C9 -81° | 0.62